**Enthalpies of isomers of C13H15N3O3 (calculated, gas phase, 298.15 K, ±3 kJ/mol)**

| isomer | enthalpy above the lowest of these (kJ/mol) |
| --- | --- |
| NC(=O)[C@@]1(C(=O)O)CCC[C@H]1/C=N/c1cccnc1 | 0 |
| C=C(NC(=O)N(C(=O)OC)C1CC1)c1cccnc1 | 137 |
| Cc1cc(C#N)c(C(=O)O)c(N(C)[C@@H]2CCO2)c1N | 141 |
| COc1cc2cc(CO[C@@H]3COCN3)ccc2nn1 | 275 |